Enthalpies of isomers of C6H13NS, calculated (gas phase, 298.15 K, ±0.8 kJ/mol):

| isomer | enthalpy above the lowest of these (kJ/mol) |
| --- | --- |
| CC(C)C/N=C/CS | 0 |
| CC(C)C/N=C\CS | 15 |